Electron affinities of radicals (computed, isolated molecules, 298.15 K, ±0.5 kcal/mol):

radical: anion; electron affinity (kcal/mol)
CC(=O)CSCC[NH]: CC(=O)CSCC[NH-]; 33.5
CC(=O)CCSCC[NH]: CC(=O)CCSCC[NH-]; 33.7
CC(=O)[CH]SCC(C)C: CC(=O)[CH-]SCC(C)C; 42.6
CC(=O)[CH]SCCN: CC(=O)[CH-]SCCN; 44.6
CC(=O)CSC[CH]C#N: CC(=O)CSC[CH-]C#N; 45.7
CC(=O)CS[CH]C(N)=O: CC(=O)CS[CH-]C(N)=O; 48.4
[CH2]C(=O)CSCC(C)C: [CH2-]C(=O)CSCC(C)C; 48.8
CC(=O)[CH]SCC(C)=O: CC(=O)[CH-]SCC(C)=O; 49.7
CC(=O)[CH]CSCS: CC(=O)[CH-]CSCS; 49.8
CC(=O)[CH]CSCCN: CC(=O)[CH-]CSCCN; 50.1
[CH2]C(=O)CCSCCN: [CH2-]C(=O)CCSCCN; 51.0
[CH2]C(=O)CSCCN: [CH2-]C(=O)CSCCN; 51.1
CC(=O)CS[CH]C(=O)O: CC(=O)CS[CH-]C(=O)O; 51.5
[CH2]C(=O)CCSCS: [CH2-]C(=O)CCSCS; 52.1
CC(=O)[CH]SCCC#N: CC(=O)[CH-]SCCC#N; 52.7
[CH2]C(=O)CSCC(C)=O: [CH2-]C(=O)CSCC(C)=O; 54.0
CC(=O)CCSC[S]: CC(=O)CCSC[S-]; 56.8
[CH2]C(=O)CSCCC#N: [CH2-]C(=O)CSCCC#N; 57.5
CC(=O)[CH]SCC(N)=O: CC(=O)[CH-]SCC(N)=O; 58.0
[CH2]C(=O)CSCC(N)=O: [CH2-]C(=O)CSCC(N)=O; 62.0
CC(=O)[CH]SCC(=O)O: CC(=O)[CH-]SCC(=O)O; 65.4
CC(=O)CSCC([NH])=O: CC(=O)CSCC([NH-])=O; 79.0